# Acidities (computed, gas phase, 298.15 K, ±0.5 kcal/mol)

## CSC1CC([N+](=O)[O-])OC1=O

| ion formed | atom | deprotonation enthalpy (kcal/mol) |
| --- | --- | --- |
| CS[C-]1CC([N+](=O)[O-])OC1=O | C | 342.8 |
| CSC1C[C-]([N+](=O)[O-])OC1=O | C | 348.9 |

## CSC1CC(c2ccccc2)C(=O)O1

| ion formed | atom | deprotonation enthalpy (kcal/mol) |
| --- | --- | --- |
| CSC1C[C-](c2ccccc2)C(=O)O1 | C | 344.1 |

## N#CC1CC(C(=O)O)OC1=O

| ion formed | atom | deprotonation enthalpy (kcal/mol) |
| --- | --- | --- |
| N#CC1CC(C(=O)[O-])OC1=O | O | 320.1 |
| N#C[C-]1CC(C(=O)O)OC1=O | C | 324.8 |
| N#CC1C[C-](C(=O)O)OC1=O | C | 348.3 |

## N#CC1CC(C(N)=O)OC1=O

| ion formed | atom | deprotonation enthalpy (kcal/mol) |
| --- | --- | --- |
| N#C[C-]1CC(C(N)=O)OC1=O | C | 329.4 |
| N#CC1CC(C([NH-])=O)OC1=O | N | 338.3 |
| N#CC1C[C-](C(N)=O)OC1=O | C | 354.8 |

## N#CC1CC(C2CC2)C(=O)O1

| ion formed | atom | deprotonation enthalpy (kcal/mol) |
| --- | --- | --- |
| N#CC1C[C-](C2CC2)C(=O)O1 | C | 352.8 |
| N#C[C-]1CC(C2CC2)C(=O)O1 | C | 361.6 |

## N#CC1CC(C=O)C(=O)O1

| ion formed | atom | deprotonation enthalpy (kcal/mol) |
| --- | --- | --- |
| N#CC1C[C-](C=O)C(=O)O1 | C | 323.6 |
| N#C[C-]1CC(C=O)C(=O)O1 | C | 355.7 |

## N#CC1CC(CO)OC1=O

| ion formed | atom | deprotonation enthalpy (kcal/mol) |
| --- | --- | --- |
| N#C[C-]1CC(CO)OC1=O | C | 333.6 |
| N#CC1CC(C[O-])OC1=O | O | 349.7 |

## N#CC1CC(Cc2ccccc2)OC1=O

| ion formed | atom | deprotonation enthalpy (kcal/mol) |
| --- | --- | --- |
| N#C[C-]1CC(Cc2ccccc2)OC1=O | C | 337.7 |

## N#CC1CC(N)C(=O)O1

| ion formed | atom | deprotonation enthalpy (kcal/mol) |
| --- | --- | --- |
| N#CC1C[C-](N)C(=O)O1 | C | 354.8 |
| N#C[C-]1CC(N)C(=O)O1 | C | 359.2 |
| N#CC1CC([NH-])C(=O)O1 | N | 366.9 |

## N#CC1CC(N)OC1=O

| ion formed | atom | deprotonation enthalpy (kcal/mol) |
| --- | --- | --- |
| N#C[C-]1CC(N)OC1=O | C | 336.2 |

## N#CC1CC(O)C(=O)O1

| ion formed | atom | deprotonation enthalpy (kcal/mol) |
| --- | --- | --- |
| N#CC1CC([O-])C(=O)O1 | O | 348.2 |
| N#CC1C[C-](O)C(=O)O1 | C | 355.4 |
| N#C[C-]1CC(O)C(=O)O1 | C | 356.0 |

## N#CC1CC(S)OC1=O

| ion formed | atom | deprotonation enthalpy (kcal/mol) |
| --- | --- | --- |
| N#CC1CC([S-])OC1=O | S | 325.6 |
| N#C[C-]1CC(S)OC1=O | C | 332.6 |